Bond strengths, computed (gas phase, 298.15 K, some bonds left out, ±0.6 kcal/mol)

NCC1CCSC1

bond	radicals formed	bond dissociation enthalpy (kcal/mol)
C-C	[CH2]N + [CH]1CCSC1	80.5
C-N	[NH2] + [CH2]C1CCSC1	85.5
C-H	NCC1C[CH]SC1 + [H]	91.0
C-H	NCC1[CH]SCC1 + [H]	91.0
C-H	N[CH]C1CCSC1 + [H]	91.7
C-H	NC[C]1CCSC1 + [H]	96.9
C-H	NCC1[CH]CSC1 + [H]	98.6
N-H	[NH]CC1CCSC1 + [H]	99.1

OCC1CCC1c1ccc(Cl)cc1

bond	radicals formed	bond dissociation enthalpy (kcal/mol)
C-H	OCC1CC[C]1c1ccc(Cl)cc1 + [H]	86.2
C-C	[CH2]O + Clc1ccc(C2[CH]CC2)cc1	88.3
C-O	[OH] + [CH2]C1CCC1c1ccc(Cl)cc1	93.3
C-H	O[CH]C1CCC1c1ccc(Cl)cc1 + [H]	93.6
C-Cl	OCC1CCC1c1cc[c]cc1 + [Cl]	97.3
C-H	OC[C]1CCC1c1ccc(Cl)cc1 + [H]	99.8
C-H	OCC1C[CH]C1c1ccc(Cl)cc1 + [H]	100.4
C-H	OCC1[CH]CC1c1ccc(Cl)cc1 + [H]	100.9
O-H	[O]CC1CCC1c1ccc(Cl)cc1 + [H]	104.5
C-C	OCC1[CH]CC1 + Clc1cc[c]cc1	105.4
C-H	OCC1CCC1c1[c]cc(Cl)cc1 + [H]	112.2
C-H	OCC1CCC1c1c[c]c(Cl)cc1 + [H]	114.2

C#CC1(C(N)=O)C(NS(=O)(=O)C2CC2)C1(Br)B(O)O[Si](C)(C)C

bond	radicals formed	bond dissociation enthalpy (kcal/mol)
N-S	C#CC1(C(N)=O)C([NH])C1(Br)B(O)O[Si](C)(C)C + O=[S](=O)C1CC1	72.2
C-Br	C#CC1(C(N)=O)[C](B(O)O[Si](C)(C)C)C1NS(=O)(=O)C1CC1 + [Br]	74.1
C-C	C#C[C]1C(NS(=O)(=O)C2CC2)C1(Br)B(O)O[Si](C)(C)C + N[C]=O	83.3
C-S	C#CC1(C(N)=O)C(N[S](=O)=O)C1(Br)B(O)O[Si](C)(C)C + [CH]1CC1	86.8
C-Si	C#CC1(C(N)=O)C(NS(=O)(=O)C2CC2)C1(Br)B(O)O[Si](C)C + [CH3]	96.4
C-N	C#CC1(C(N)=O)[CH]C1(Br)B(O)O[Si](C)(C)C + [NH]S(=O)(=O)C1CC1	97.0
N-H	C#CC1(C(N)=O)C([N]S(=O)(=O)C2CC2)C1(Br)B(O)O[Si](C)(C)C + [H]	98.0
C-H	C#CC1(C(N)=O)[C](NS(=O)(=O)C2CC2)C1(Br)B(O)O[Si](C)(C)C + [H]	100.3
C-N	C#CC1([C]=O)C(NS(=O)(=O)C2CC2)C1(Br)B(O)O[Si](C)(C)C + [NH2]	100.9
C-H	C#CC1(C(N)=O)C(NS(=O)(=O)C2CC2)C1(Br)B(O)O[Si]([CH2])(C)C + [H]	102.3
C-H	C#CC1(C(N)=O)C(NS(=O)(=O)[C]2CC2)C1(Br)B(O)O[Si](C)(C)C + [H]	110.0
C-H	C#CC1(C(N)=O)C(NS(=O)(=O)C2[CH]C2)C1(Br)B(O)O[Si](C)(C)C + [H]	110.9
C-B	C#CC1(C(N)=O)[C](Br)C1NS(=O)(=O)C1CC1 + C[Si](C)(C)O[B]O	112.3
N-H	C#CC1(C([NH])=O)C(NS(=O)(=O)C2CC2)C1(Br)B(O)O[Si](C)(C)C + [H]	115.4
O-H	C#CC1(C(N)=O)C(NS(=O)(=O)C2CC2)C1(Br)B([O])O[Si](C)(C)C + [H]	117.6
C-C	[C]#C + C[Si](C)(C)OB(O)C1(Br)[C](C(N)=O)C1NS(=O)(=O)C1CC1	125.5
C-H	[C]#CC1(C(N)=O)C(NS(=O)(=O)C2CC2)C1(Br)B(O)O[Si](C)(C)C + [H]	132.0
O-Si	C#CC1(C(N)=O)C(NS(=O)(=O)C2CC2)C1(Br)B([O])O + C[Si](C)C	136.5

CC(=O)OCC(C)(C)C(C)(C)C

bond	radicals formed	bond dissociation enthalpy (kcal/mol)
C-C	C[C](C)COC(C)=O + C[C](C)C	79.0
C-C	C[C](COC(C)=O)C(C)(C)C + [CH3]	83.6
C-C	C[C](C)C(C)(C)COC(C)=O + [CH3]	83.7
C-C	[CH2]OC(C)=O + C[C](C)C(C)(C)C	84.2
C-O	CC([O])=O + [CH2]C(C)(C)C(C)(C)C	88.7
C-C	[CH3] + CC(C)(C)C(C)(C)CO[C]=O	93.9
C-H	CC(=O)O[CH]C(C)(C)C(C)(C)C + [H]	97.3
C-H	[CH2]C(=O)OCC(C)(C)C(C)(C)C + [H]	98.5
C-O	C[C]=O + CC(C)(C)C(C)(C)C[O]	99.0
C-H	[CH2]C(C)(C)C(C)(C)COC(C)=O + [H]	101.7
C-H	[CH2]C(C)(COC(C)=O)C(C)(C)C + [H]	102.0